# Bond strengths of O=C(O)CC=NCc1ccccc1, computed (isolated molecules, 298.15 K, machine-learned potential, ±0.6 kcal/mol)

bond: radicals formed, bond dissociation enthalpy (kcal/mol)
C-O: O=[C]CC=NCc1ccccc1 + [OH] (hydroxyl radical), 110.5
C-C: O=[C]O + [CH2]C=NCc1ccccc1, 82.1
C-C: [CH2]C(=O)O + [CH]=NCc1ccccc1, 87.1
C-N: [N]=CCC(=O)O + [CH2]c1ccccc1 (benzyl radical), 64.4
C-C: [CH2]N=CCC(=O)O + [c]1ccccc1 (phenyl radical), 91.7
O-H: [O]C(=O)CC=NCc1ccccc1 + [H] (hydrogen atom), 111.3
C-H: O=C(O)[CH]C=NCc1ccccc1 + [H] (hydrogen atom), 86.3
C-H: O=C(O)C[C]=NCc1ccccc1 + [H] (hydrogen atom), 98.7
C-H: O=C(O)CC=N[CH]c1ccccc1 + [H] (hydrogen atom), 80.5
C-H: O=C(O)CC=NCc1[c]cccc1 + [H] (hydrogen atom), 112.7
C-H: O=C(O)CC=NCc1c[c]ccc1 + [H] (hydrogen atom), 112.9
C-H: O=C(O)CC=NCc1cc[c]cc1 + [H] (hydrogen atom), 113.1